Bond lengths and angles, computed (gas phase, atoms numbered as in the SMILES, hydrogens last):

Nc1ccc2ccc(Br)nc2c1

bond,length (Å)
N1-C2,1.390
C2:C3,1.419
C3:C4,1.367
C4:C5,1.414
C5:C6,1.411
C6:C7,1.369
C7:C8,1.414
C8-Br9,1.900
C8:N10,1.296
N10:C11,1.369
C11:C12,1.408
C12:C2,1.378
C11:C5,1.416

angle,value (degrees)
N1-C2-C3,118.8
N1-C2-C12,121.6
C3-C2-C12,119.6
C2-C3-C4,120.7
C3-C4-C5,120.7
C4-C5-C6,123.4
C4-C5-C11,118.6
C6-C5-C11,118.1
C5-C6-C7,119.7
C6-C7-C8,117.0
C7-C8-Br9,117.1
C7-C8-N10,126.1
Br9-C8-N10,116.8
C8-N10-C11,117.2

Nc1ccc2ccc(C(=O)O)cc2n1

bond,length (Å)
N1-C2,1.377
C2:C3,1.429
C3:C4,1.360
C4:C5,1.420
C5:C6,1.413
C6:C7,1.370
C7:C8,1.413
C8-C9,1.483
C9=O10,1.206
C9-O11,1.349
C8:C12,1.377
C12:C13,1.412
C13:N14,1.365
N14:C2,1.311
C13:C5,1.414

angle,value (degrees)
N1-C2-C3,118.9
N1-C2-N14,117.5
C3-C2-N14,123.5
C2-C3-C4,118.8
C3-C4-C5,119.6
C4-C5-C6,123.0
C4-C5-C13,117.2
C6-C5-C13,119.8
C5-C6-C7,120.5
C6-C7-C8,119.6
C7-C8-C9,117.5
C7-C8-C12,121.0
C9-C8-C12,121.5
C8-C9-O10,124.5

Nc1ccc2ccc(C(F)(F)F)cc2n1

bond,length (Å)
N1-C2,1.375
C2:C3,1.428
C3:C4,1.360
C4:C5,1.419
C5:C6,1.413
C6:C7,1.370
C7:C8,1.412
C8-C9,1.499
C9-F10,1.333
C9-F11,1.341
C9-F12,1.341
C8:C13,1.371
C13:C14,1.414
C14:N15,1.363
N15:C2,1.312
C14:C5,1.413

angle,value (degrees)
N1-C2-C3,119.0
N1-C2-N15,117.5
C3-C2-N15,123.5
C2-C3-C4,118.8
C3-C4-C5,119.6
C4-C5-C6,122.9
C4-C5-C14,117.2
C6-C5-C14,119.8
C5-C6-C7,120.5
C6-C7-C8,119.4
C7-C8-C9,117.7
C7-C8-C13,121.4
C9-C8-C13,120.9
C8-C9-F10,112.8

Nc1ccc2ccc(C(F)(F)F)nc2c1

bond,length (Å)
N1-C2,1.388
C2:C3,1.423
C3:C4,1.365
C4:C5,1.417
C5:C6,1.406
C6:C7,1.373
C7:C8,1.407
C8-C9,1.513
C9-F10,1.339
C9-F11,1.333
C9-F12,1.333
C8:N13,1.312
N13:C14,1.360
C14:C15,1.411
C15:C2,1.376
C14:C5,1.419

angle,value (degrees)
N1-C2-C3,118.6
N1-C2-C15,121.8
C3-C2-C15,119.5
C2-C3-C4,120.9
C3-C4-C5,120.6
C4-C5-C6,123.3
C4-C5-C14,118.5
C6-C5-C14,118.2
C5-C6-C7,119.6
C6-C7-C8,117.5
C7-C8-C9,120.5
C7-C8-N13,125.3
C9-C8-N13,114.2
C8-C9-F10,111.4

Nc1ccc2ccc(C3CC3)nc2c1

bond,length (Å)
N1-C2,1.394
C2:C3,1.420
C3:C4,1.367
C4:C5,1.415
C5:C6,1.410
C6:C7,1.368
C7:C8,1.418
C8-C9,1.481
C9-C10,1.510
C10-C11,1.492
C8:N12,1.317
N12:C13,1.362
C13:C14,1.412
C14:C2,1.376
C13:C5,1.417
C11-C9,1.510

angle,value (degrees)
N1-C2-C3,118.7
N1-C2-C14,121.6
C3-C2-C14,119.6
C2-C3-C4,120.6
C3-C4-C5,120.8
C4-C5-C6,123.4
C4-C5-C13,118.9
C6-C5-C13,117.7
C5-C6-C7,119.3
C6-C7-C8,119.1
C7-C8-C9,119.3
C7-C8-N12,123.0
C9-C8-N12,117.7
C8-C9-C10,119.0

Nc1ccc2ccc(CO)nc2c1

bond,length (Å)
N1-C2,1.391
C2:C3,1.419
C3:C4,1.368
C4:C5,1.414
C5:C6,1.413
C6:C7,1.367
C7:C8,1.416
C8-C9,1.509
C9-O10,1.401
C8:N11,1.310
N11:C12,1.367
C12:C13,1.408
C13:C2,1.378
C12:C5,1.415

angle,value (degrees)
N1-C2-C3,118.9
N1-C2-C13,121.5
C3-C2-C13,119.5
C2-C3-C4,120.7
C3-C4-C5,120.7
C4-C5-C6,123.4
C4-C5-C12,118.6
C6-C5-C12,118.0
C5-C6-C7,119.5
C6-C7-C8,118.6
C7-C8-C9,120.3
C7-C8-N11,123.6
C9-C8-N11,116.1
C8-C9-O10,112.1